Enthalpies of homolysis of CSc1ccc([Si](C)(C)C)o1 (calculated, gas phase, 298.15 K, ±0.02 eV)

bond: radicals formed; enthalpy of homolysis (eV)
- C-S: [CH3] + C[Si](C)(C)c1ccc([S])o1; 2.585
- C-S: C[S] + C[Si](C)(C)c1cc[c]o1; 4.041
- C-Si: CSc1cc[c]o1 + C[Si](C)C; 4.890
- C-Si: CSc1ccc([Si](C)C)o1 + [CH3]; 3.983
- C-H: [CH2]Sc1ccc([Si](C)(C)C)o1 + [H]; 4.140
- C-H: CSc1[c]cc([Si](C)(C)C)o1 + [H]; 5.198
- C-H: CSc1c[c]c([Si](C)(C)C)o1 + [H]; 5.148
- C-H: [CH2][Si](C)(C)c1ccc(SC)o1 + [H]; 4.407